A relaxed molecule: computed positions (Å); atoms in the order of the SMILES, hydrogens last

30
C12H13N3O2
C 0.954 -6.029 -0.350
O 0.005 -5.166 -0.945
C 0.099 -3.844 -0.636
C 1.051 -3.301 0.224
C 1.052 -1.932 0.473
C 0.117 -1.088 -0.121
C 0.127 0.352 0.155
C -0.744 1.345 -0.354
C -0.297 2.512 0.224
N -0.780 3.811 0.084
C -0.259 4.909 0.706
C -0.954 6.211 0.408
O 0.699 4.840 1.456
N 0.752 2.198 1.005
N 1.032 0.880 0.979
C -0.830 -1.651 -0.982
C -0.843 -3.011 -1.240
H 0.877 -6.010 0.738
H 1.970 -5.761 -0.645
H 0.722 -7.024 -0.713
H 1.790 -3.923 0.702
H 1.788 -1.508 1.139
H -1.570 1.234 -1.034
H -1.566 3.931 -0.527
H -0.208 6.933 0.088
H -1.725 6.124 -0.353
H -1.401 6.581 1.329
H 1.282 2.856 1.553
H -1.568 -1.021 -1.460
H -1.574 -3.449 -1.903

Bonds of each atom but hydrogen, with their lengths:
C1: O2 1.414, H18 1.091, H19 1.091, H20 1.084
O2: C1 1.414, C3 1.361
C3: O2 1.361, C4 1.393, C17 1.395
C4: C3 1.393, C5 1.391, H21 1.078
C5: C4 1.391, C6 1.393, H22 1.079
C6: C5 1.393, C7 1.466, C16 1.398
C7: C6 1.466, C8 1.416, N15 1.333
C8: C7 1.416, C9 1.377, H23 1.076
C9: C8 1.377, N10 1.393, N14 1.345
N10: C9 1.393, C11 1.365, H24 1.003
C11: N10 1.365, C12 1.506, O13 1.219
C12: C11 1.506, H25 1.086, H26 1.087, H27 1.089
O13: C11 1.219
N14: C9 1.345, N15 1.348, H28 1.007
N15: C7 1.333, N14 1.348
C16: C6 1.398, C17 1.384, H29 1.082
C17: C3 1.395, C16 1.384, H30 1.080

Double bond: C11=O13
Aromatic bonds: C3:C4, C3:C17, C4:C5, C5:C6, C6:C16, C7:C8, C7:N15, C8:C9, C9:N14, N14:N15, C16:C17

SMILES: COc1ccc(-c2cc(NC(C)=O)[nH]n2)cc1